# Computed bonds broken and formed (isolated molecules, 298.15 K, bond dissociation enthalpies in kJ/mol, from a machine-learned potential, ±1.9 kJ/mol)

CSC(C)C#N + ClCl -> CSC(C)(Cl)C#N + Cl: ΔH -108.5 kJ/mol
  broken: C-H in CSC(C)C#N 348.3, Cl-Cl in ClCl 242.0
  formed: C-Cl in CSC(C)(Cl)C#N 267.7, H-Cl in Cl 431.1